House of single atoms of H, Na and O, Na5H3O7, computed

Start (Å):
O (-3.57, 0.04, 0.05); O (-1.76, 0.01, 0.01); O (-0.21, -0.03, 0.13); H (3.09, 0.03, 0.07); H (3.56, 1.19, 0.05); Na (3.55, 2.89, 0.03); Na (3.49, 4.55, 0.03); H (2.61, 5.79, 0.07); Na (1.33, 7.02, 0.06); O (0.12, 8.14, -0.00); Na (-0.99, 7.28, -0.13); Na (-2.18, 6.05, -0.06); O (-3.36, 4.89, -0.11); O (-3.64, 3.26, 0.02); O (-3.51, 1.65, -0.07)

Relaxed: Na5HO7 and H2 (hydrogen)
Energy released: 690 kcal/mol, ±2%

Heated to 2200 K, 1.5 ps at each temperature: Na5HO5, O2 (oxygen) and H2 (hydrogen)

Ladder of single atoms of C and Mg, C8Mg8

Start (Å):
Mg 0.04 0.07 0.06
Mg 0.10 1.87 0.06
Mg -0.10 3.82 0.06
Mg 0.07 5.47 -0.02
Mg 0.13 7.51 -0.00
Mg -0.02 9.26 -0.00
Mg -0.09 11.16 -0.00
C 3.92 -0.05 -0.07
C 3.92 1.82 -0.01
C 3.96 3.68 -0.07
C 3.86 5.54 -0.06
C 3.85 7.41 0.02
C 3.92 9.35 -0.00
C 3.79 11.16 -0.01
Mg 1.90 5.84 0.00
C 1.95 9.46 -0.03

Relaxed: C5Mg6 and C3Mg2
Energy released: 51.1 eV, ±2%

Relaxed positions (Å):
Mg 0.12 -5.34 0.11
Mg -0.03 -1.95 0.11
Mg -0.31 1.10 0.09
Mg -1.55 3.71 -0.07
Mg 3.13 7.92 -0.06
Mg 3.19 10.70 -0.29
Mg 1.37 14.65 0.13
C 1.55 2.14 0.23
C 2.70 2.65 0.30
C 3.85 3.42 0.37
C 3.54 4.73 0.23
C 3.03 5.89 0.10
C 3.77 12.66 -0.71
C 3.19 13.90 -0.57
Mg 1.23 4.49 0.10
C 2.42 12.73 -0.14

Heated to 2200 K, 1.5 ps at each temperature: C8Mg6 and 2 Mg

Spiral of single atoms of Na, Na28

Start (Å):
Na (-2.85, -0.16, -0.05); Na (-2.16, -2.87, 0.08); Na (0.17, -4.33, -0.08); Na (3.03, -3.76, -0.00); Na (5.21, -1.65, -0.07); Na (5.67, 1.20, -0.10); Na (4.85, 3.78, 0.06); Na (2.81, 5.99, -0.00); Na (0.13, 7.07, -0.00); Na (-2.80, 6.82, -0.03); Na (-5.39, 5.55, -0.01); Na (-7.22, 3.25, -0.02); Na (-8.33, 0.51, 0.05); Na (-8.35, -2.33, -0.04); Na (-7.46, -5.07, -0.06); Na (-5.61, -7.29, 0.07); Na (-3.20, -8.79, 0.09); Na (-0.46, -9.66, -0.07); Na (2.45, -9.75, 0.00); Na (5.28, -8.78, 0.05); Na (7.69, -7.29, 0.00); Na (9.63, -5.11, 0.03); Na (10.78, -2.44, 0.04); Na (11.25, 0.43, 0.04); Na (11.01, 3.40, -0.01); Na (9.96, 6.06, 0.11); Na (8.29, 8.46, -0.08); Na (6.22, 10.58, -0.02)

Relaxed: Na28
Energy released: 282 kcal/mol, ±2%

Heated to 2200 K, 1.5 ps at each temperature: Na10, Na5, Na4, Na3 and 6 Na

Tree of single atoms of Ca and F, Ca7F4

Start (Å):
Ca (0.01, -0.10, 0.01); Ca (-0.06, 2.00, -0.10); F (-0.08, 5.86, 0.06); F (-0.05, 7.87, -0.06); Ca (-0.05, 9.77, 0.02); Ca (-4.25, 4.27, -0.12); Ca (-2.05, 3.59, -0.03); Ca (2.07, 3.50, 0.00); F (4.26, 4.19, 0.07); Ca (-2.78, 7.75, 0.11); F (2.88, 7.64, -0.05)

Relaxed: Ca7F4
Energy released: 1975 kJ/mol, ±2%

Relaxed positions (Å):
Ca 0.87 -2.47 1.51
Ca 1.67 0.78 -0.84
F 1.19 2.66 0.24
F -0.46 9.34 -0.64
Ca -2.56 9.80 -0.38
Ca -3.38 5.96 0.21
Ca -0.94 3.19 -0.32
Ca 2.58 4.43 0.22
F 4.36 3.77 0.77
Ca 0.10 7.32 -0.34
F -3.53 11.55 -0.52